Computed electron affinities of radicals (isolated molecules, 298.15 K, ±2 kJ/mol)

radical	anion	electron affinity (kJ/mol)
CSc1cscc1C[NH]	CSc1cscc1C[NH-]	125
[CH2]S(=O)(=O)c1ccsc1	[CH2-]S(=O)(=O)c1ccsc1	233